Enthalpies of isomers (computed, isolated molecules, 298.15 K, machine-learned potential, ±0.8 kJ/mol)

**C14H13F3O**

| isomer | relative enthalpy (kJ/mol) |
| --- | --- |
| FC(F)(F)c1ccc(C2=CCC[C@H]2[C@@H]2CO2)cc1 | 0 |
| FC(F)(F)c1ccc(C2=CCC[C@H]2[C@H]2CO2)cc1 | 1 |

**C9H15N**

| isomer | relative enthalpy (kJ/mol) |
| --- | --- |
| C#C[C@H]1CCC[C@H](CC)N1 | 0 |
| C#C[C@H]1CCC[C@@H](CC)N1 | 2 |

**C8H11NO**

| isomer | relative enthalpy (kJ/mol) |
| --- | --- |
| CC(C)[C@H](C=O)/C=C/C#N | 6 |
| CC(C)[C@H](C=O)/C=C\C#N | 0 |